# Calculated tautomers (gas phase, 298.15 K, from a machine-learned potential, ±0.02 eV)

tautomer A	tautomer B	ΔH (A to B) (eV)	ΔG (A to B) (eV)
COC(O)C(=O)OCN(C)C	COC(=O)C(O)OCN(C)C	-0.011	0.035
COC(O)C(=O)OCN(C)C	COC(O)=C(O)OCN(C)C	1.263	1.282